# Calculated deprotonation enthalpies (isolated molecules, 298.15 K, ±0.5 kcal/mol)

## CCC(CCO)CCC(F)(F)F

ion formed: atom; deprotonation enthalpy (kcal/mol)
CCC(CC[O-])CCC(F)(F)F: O; 366.0

## C=CC(S)SC=CCC#N

C=CC([S-])SC=CCC#N: S; 332.7
C=CC(S)SC=C[CH-]C#N: C; 338.6

## N#Cc1ccc(CC(O)=CB(O)O)cc1

N#Cc1ccc(CC([O-])=CB(O)O)cc1: O; 328.4
N#Cc1ccc(CC(O)=CB([O-])O)cc1: O; 346.4

## CC(=O)C1CCCCC1C=O

CC(=O)C1CCCC[C-]1C=O: C; 353.4
[CH2-]C(=O)C1CCCCC1C=O: C; 359.7
CC(=O)[C-]1CCCCC1C=O: C; 360.7

## O=C(O)c1c[nH]c2cc(S)ccc12

O=C(O)c1c[n-]c2cc(S)ccc12: N; 332.0
O=C(O)c1c[nH]c2cc([S-])ccc12: S; 336.9
O=C([O-])c1c[nH]c2cc(S)ccc12: O; 340.7

## CS(=O)(=O)CNCO

[CH2-]S(=O)(=O)CNCO: C; 356.9
CS(=O)(=O)CNC[O-]: O; 357.0
CS(=O)(=O)C[N-]CO: N; 359.4
CS(=O)(=O)[CH-]NCO: C; 361.3

## NCCC(=O)Nc1cccc(C2CC2)c1

NCCC(=O)[N-]c1cccc(C2CC2)c1: N; 348.4
NC[CH-]C(=O)Nc1cccc(C2CC2)c1: C; 363.0

## CC=C=CC(C)=O

[CH2-]C(=O)C=C=CC: C; 367.3

## OC1CC(S)(Cl)CC1Cl

OC1CC([S-])(Cl)CC1Cl: S; 326.3
[O-]C1CC(S)(Cl)CC1Cl: O; 358.3

## CC#CCN

CC#CC[NH-]: N; 395.1